Calculated bonds broken and formed (isolated molecules, 298.15 K, bond dissociation enthalpies in kJ/mol, from a machine-learned potential, ±2 kJ/mol)

NC1CCCCC1O + bromine (BrBr) -> NC1C(O)CCCC1Br + hydrogen bromide (Br): ΔH -60.4 kJ/mol
  broken: C-H in NC1CCCCC1O 415.9, Br-Br in bromine (BrBr) 192.5
  formed: C-Br in NC1C(O)CCCC1Br 304.1, H-Br in hydrogen bromide (Br) 364.7

COC(=O)CC(N)C=O + hydrogen peroxide (OO) -> COC(=O)CC(N)C(=O)O + water (O): ΔH -372.5 kJ/mol
  broken: C-H in COC(=O)CC(N)C=O 375.2, O-O in hydrogen peroxide (OO) 209.5
  formed: C-O in COC(=O)CC(N)C(=O)O 460.8, H-O in water (O) 496.4